## Reaction energies (calculated, gas phase, 298.15 K, machine-learned potential, ±0.6 kcal/mol)

reaction	type	reaction enthalpy (kcal/mol)
C=Cc1nc(C2CC2)co1 + hydrogen bromide (Br) ⇌ BrCCc1nc(C2CC2)co1	addition of hydrogen bromide to the C=C bond	-16.2
C=Cc1nc(C2CC2)co1 + hydrogen bromide (Br) ⇌ CC(Br)c1nc(C2CC2)co1	addition of hydrogen bromide to the C=C bond	-15.4
COC(=O)c1ccc2ccc(C(=O)O)cc2n1 + chlorine (ClCl) ⇌ COC(=O)c1ccc2cc(Cl)c(C(=O)O)cc2n1 + hydrogen chloride (Cl)	chlorination of the aromatic ring	-23.2
COC(=O)c1ccc2ccc(C(=O)O)cc2n1 + chlorine (ClCl) ⇌ COC(=O)c1cc(Cl)c2ccc(C(=O)O)cc2n1 + hydrogen chloride (Cl)	chlorination of the aromatic ring	-28.7
C=C(C)C1C=C1 + water (O) ⇌ C=C(C)C1CC1O	addition of water to the C=C bond	-33.4
C=C(C)C1C=C1 + chlorine (ClCl) ⇌ C=C(C)C1(Cl)C=C1 + hydrogen chloride (Cl)	chlorination of a saturated carbon	-32.9
COC1CN(C(C)C)CCO1 + chlorine (ClCl) ⇌ COC1CN(C(C)CCl)CCO1 + hydrogen chloride (Cl)	chlorination of a saturated carbon	-27.6
COC1CN(C(C)C)CCO1 + methane (C) ⇌ ethane (CC) + CCN1CCOC(OC)C1	exchange of groups with methane	3.6
O=C(C=CCC1CC1)CS + methane (C) ⇌ CC=CCC1CC1 + O=CCS	exchange of groups with methane	10.7
O=C(C=CCC1CC1)CS + hydrogen bromide (Br) ⇌ O=C(CS)CC(Br)CC1CC1	addition of hydrogen bromide to the C=C bond	-16.5
O=CC1CCNCC1 + chlorine (ClCl) ⇌ O=CC1CCNC(Cl)C1 + hydrogen chloride (Cl)	chlorination of a saturated carbon	-33.8
O=CC1CCNCC1 + hydroxylamine (NO) ⇌ ON=CC1CCNCC1 + water (O)	oxime formation	-13.1
C=CC(C#N)OCC=CC(F)(F)F + chlorine (ClCl) ⇌ C=CC(C#N)OC(Cl)C=CC(F)(F)F + hydrogen chloride (Cl)	chlorination of a saturated carbon	-30.8
C=CC(C#N)OCC=CC(F)(F)F + 1,3-butadiene (C=CC=C) ⇌ N#CC(OCC=CC(F)(F)F)C1CC=CCC1	Diels-Alder reaction with 1,3-butadiene	-42.6
C#CCCCCC#N + methane (C) ⇌ C#CCCCC + acetonitrile (CC#N)	exchange of groups with methane	2.6
C#CCCCCC#N + chlorine (ClCl) ⇌ C#CCC(Cl)CCC#N + hydrogen chloride (Cl)	chlorination of a saturated carbon	-30.5